## Isomers (calculated, gas phase, 298.15 K)

### C11H10ClNO2 (±0.2 kcal/mol)

isomer: relative enthalpy (kcal/mol)
CC(=O)O/N=C/C=C/c1ccc(Cl)cc1: 0.0
CC(=O)O/N=C\C=C\c1ccc(Cl)cc1: 0.3
CC(=O)O/N=C/C=C\c1ccc(Cl)cc1: 2.8
CC(=O)O/N=C\C=C/c1ccc(Cl)cc1: 3.3

### C3H6N2OS (±0.17 kcal/mol)

N[C@H]1C(=O)N[C@H]1S: 0.0
N[C@H]1C(=O)N[C@@H]1S: 1.0

### C18H19N3O3 (±1 kcal/mol)

CC(C)c1cnccc1/C=C\N(C(=O)O)C(=O)Nc1ccccc1: 0.0
CC(C)c1cc(CCc2ncc(CC(=O)O)c3cccnc23)on1: 29.0
NNc1cc(C(=O)c2ccccc2)ccc1C(=O)N[C@H]1CCCO1: 35.7
C#CCC(=O)[C@]12CC[C@H]1[C@@H](C=C)[C@H](C(=O)Nc1ncccn1)OC2: 93.6

### C10H12ClN7O4 (±0.9 kcal/mol)

C[C@]1(NO)C[C@@H](C(=O)O)C[C@@]1(Cl)C(=O)N(C#N)c1nnn[nH]1: 0.0
COc1nnc(Cl)c([N+](=O)[O-])c1C[C@H](NN)c1nnc(C)o1: 70.9
Cc1cc(/N=C(\[N+](=O)[O-])[C@](Cl)(Oc2nnon2)N(C)C)c[nH]1: 99.3